A distorted molecule, computed positions (Å), relaxed positions (Å), forces (kcal/mol/Å, ±0.2) and work on the way back, half of force times distance (kcal/mol). Atoms in the order of the SMILES, hydrogens last

## C=C[C@H](N/C=C/C(C)C)C(=C)C

atom	x (Å)	y (Å)	z (Å)	x0 (Å)	y0 (Å)	z0 (Å)	Fx (kcal/mol/Å)	Fy (kcal/mol/Å)	Fz (kcal/mol/Å)	work (kcal/mol)
C1	3.799	-0.932	1.349	3.819	-0.955	1.363	-23.6	24.0	39.1	-0.2
C2	3.049	-1.000	0.255	3.065	-1.002	0.267	40.0	-5.0	11.2	0.4
C3	1.711	-0.452	0.183	1.675	-0.439	0.192	-35.1	31.1	1.6	0.8
N4	0.830	-1.558	-0.038	0.754	-1.535	-0.065	-40.7	16.4	-16.2	2.0
C5	-0.528	-1.375	0.148	-0.611	-1.344	0.146	-55.1	92.7	17.9	3.7
C6	-1.232	-0.147	0.379	-1.247	-0.179	0.320	8.7	-115.0	-28.6	2.6
C7	-2.787	-0.064	0.407	-2.737	-0.076	0.468	47.5	-3.9	49.9	2.7
C8	-3.287	0.813	-0.744	-3.342	0.728	-0.682	-122.9	-148.4	73.6	12.0
C9	-3.145	0.575	1.791	-3.104	0.558	1.808	64.2	1.6	11.1	1.4
C10	1.597	0.603	-0.976	1.610	0.617	-0.900	13.4	6.1	46.2	1.9
C11	1.778	1.884	-0.668	1.754	1.905	-0.591	1.2	-33.8	123.2	4.4
C12	1.426	0.146	-2.351	1.428	0.134	-2.304	-27.0	-28.2	-23.2	-0.4
H13	3.389	-0.406	2.278	3.453	-0.494	2.272	16.1	-18.9	-31.8	1.4
H14	4.775	-1.354	1.418	4.818	-1.364	1.379	10.6	-4.1	-0.7	0.3
H15	3.464	-1.505	-0.601	3.445	-1.466	-0.637	-2.7	-1.9	-8.8	0.1
H16	1.429	0.040	1.179	1.444	0.048	1.149	11.4	-5.8	-28.5	0.5
H17	1.115	-2.429	0.300	1.086	-2.409	0.310	19.2	-28.0	11.7	-0.5
H18	-1.176	-2.212	0.148	-1.180	-2.266	0.118	-1.0	-27.9	-5.0	0.8
H19	-0.626	0.686	0.377	-0.692	0.752	0.337	16.4	50.0	2.6	1.1
H20	-3.160	-1.114	0.460	-3.153	-1.088	0.440	0.3	17.5	-14.5	0.4
H21	-2.861	1.650	-0.680	-2.912	1.731	-0.708	73.0	156.9	2.8	4.5
H22	-3.131	0.288	-1.585	-3.141	0.251	-1.641	19.8	-30.8	-76.0	2.6
H23	-4.405	0.851	-0.632	-4.421	0.828	-0.564	21.5	12.4	-3.2	-0.4
H24	-2.817	-0.011	2.712	-2.724	-0.035	2.638	3.5	11.1	-33.3	1.3
H25	-4.166	0.615	1.927	-4.185	0.650	1.914	-55.6	14.3	-0.1	0.8
H26	-2.660	1.602	1.866	-2.673	1.558	1.884	-18.6	-26.9	-0.9	0.7
H27	1.714	2.639	-1.312	1.766	2.669	-1.357	-1.8	63.2	-65.0	2.4
H28	1.882	2.257	0.458	1.871	2.226	0.436	-3.3	-25.6	-56.1	1.0
H29	2.242	-0.590	-2.572	2.176	-0.617	-2.565	-22.8	7.2	-3.5	0.6
H30	0.367	-0.325	-2.415	0.453	-0.340	-2.419	43.8	9.1	-5.4	1.8
H31	1.487	0.977	-3.076	1.506	0.961	-3.008	-0.5	-9.5	9.8	0.4

Sum of the work: 51.0 kcal/mol. Energy above the relaxed shape: 50.6 kcal/mol